## Isomers of C15H21N3O4S, calculated (isolated molecules, 298.15 K, ±0.3 kcal/mol)

isomer	enthalpy above the lowest of these (kcal/mol)
CC(=O)N[C@@H]1CC[C@@](/N=C\c2ccccc2)(OCS(N)(=O)=O)C1	7.0
CC(=O)N[C@@H]1CC[C@](/N=C/c2ccccc2)(OCS(N)(=O)=O)C1	0.0
CC(=O)N[C@@H]1CC[C@@](/N=C/c2ccccc2)(OCS(N)(=O)=O)C1	0.0
CC(=O)N[C@@H]1CC[C@](/N=C\c2ccccc2)(OCS(N)(=O)=O)C1	6.1